Conformers (calculated, isolated molecules, atoms numbered as in the SMILES, hydrogens last, ±0.004 eV)

**NS(=O)(=O)[C@H]1CCCCC[C@H]1C(=O)NCC(=O)Nc1ccccc1**

conformer	shape	relative energy (eV)
1	H25-N1-S2-O3 -87°; N1-S2-C5-C6 -38°; C10-C11-C12-O13 88°; C11-C12-N14-C15 177°; C12-N14-C15-C16 75°; hydrogen bond N1-H···O13 2.11 Å; hydrogen bond N18-H···O3 2.08 Å	0.000
2	H25-N1-S2-O3 126°; N1-S2-C5-C6 60°; C10-C11-C12-O13 -7°; C11-C12-N14-C15 -176°; C12-N14-C15-C16 -85°; hydrogen bond N14-H···O4 1.88 Å; hydrogen bond N18-H···O13 1.93 Å	0.127
3	H25-N1-S2-O3 -3°; N1-S2-C5-C6 -77°; C10-C11-C12-O13 -152°; C11-C12-N14-C15 -179°; C12-N14-C15-C16 -132°; hydrogen bond N18-H···O3 1.96 Å	0.201
4	H25-N1-S2-O3 -3°; N1-S2-C5-C6 70°; C10-C11-C12-O13 46°; C11-C12-N14-C15 -164°; C12-N14-C15-C16 -114°	0.224
5	H25-N1-S2-O3 -129°; N1-S2-C5-C6 65°; C10-C11-C12-O13 55°; C11-C12-N14-C15 -169°; C12-N14-C15-C16 173°	0.281

**NS(=O)(=O)[C@H]1CCCCCCN1**

conformer	shape	relative energy (eV)
1	H13-N1-S2-O3 -3°; N1-S2-C5-C6 69°	0.000
2	H13-N1-S2-O3 1°; N1-S2-C5-C6 -56°	0.019
3	H13-N1-S2-O3 -109°; N1-S2-C5-C6 -68°	0.084
4	H13-N1-S2-O3 8°; N1-S2-C5-C6 170°	0.099
5	H13-N1-S2-O3 178°; N1-S2-C5-C6 171°	0.158

**NS(=O)(=O)[C@H]1CCCCCS1**

conformer	shape	relative energy (eV)
1	H12-N1-S2-O3 174°; N1-S2-C5-C6 178°	0.000
2	H12-N1-S2-O3 19°; N1-S2-C5-C6 -72°	0.054
3	H12-N1-S2-O3 -125°; N1-S2-C5-C6 56°	0.082
4	H12-N1-S2-O3 114°; N1-S2-C5-C6 164°	0.115
5	H12-N1-S2-O3 9°; N1-S2-C5-C6 -71°	0.174

**NS(=O)(=O)[C@H]1CCCCNCC1**

conformer	shape	relative energy (eV)
1	H13-N1-S2-O3 5°; N1-S2-C5-C6 60°	0.000
2	H13-N1-S2-O3 3°; N1-S2-C5-C6 -65°	0.004
3	H13-N1-S2-O3 130°; N1-S2-C5-C6 172°	0.008
4	H13-N1-S2-O3 127°; N1-S2-C5-C6 176°	0.044
5	H13-N1-S2-O3 1°; N1-S2-C5-C6 -65°	0.064

**NS(=O)(=O)[C@H]1CCCCc2ccccc21**

conformer	shape	relative energy (eV)
1	H16-N1-S2-O3 -14°; N1-S2-C5-C6 165°	0.000
2	H16-N1-S2-O3 45°; N1-S2-C5-C6 169°	0.014
3	H16-N1-S2-O3 -1°; N1-S2-C5-C6 51°	0.058
4	H16-N1-S2-O3 11°; N1-S2-C5-C6 -73°	0.059
5	H16-N1-S2-O3 -141°; N1-S2-C5-C6 177°	0.069

**NS(=O)(=O)[C@H]1CCCN1**

conformer	shape	relative energy (eV)
1	H10-N1-S2-O3 10°; N1-S2-C5-C6 -171°	0.000
2	H10-N1-S2-O3 -1°; N1-S2-C5-C6 75°	0.002
3	H10-N1-S2-O3 0°; N1-S2-C5-C6 -54°	0.029